**Computed geometry of CCc1ccc2ccc(OC(C)=O)nc2c1, C13H13NO2 (isolated molecules, Å, at the energy minimum)**

Rotational constants (GHz): 1.384, 0.249, 0.225

29
C13H13NO2
H 0.839 2.100 -5.220
O 0.048 -0.746 -4.251
H -1.235 2.195 3.318
H 1.642 -2.916 -0.395
C 1.321 -1.897 -0.561
H 0.761 -2.748 1.968
C 1.516 -1.290 -1.768
C 0.451 -1.731 1.767
C -0.161 -0.982 2.737
C 0.690 -1.182 0.485
H -0.714 1.015 4.507
H -0.628 1.915 1.018
C -0.337 0.898 1.246
C 0.751 0.224 -4.228
C -1.260 1.134 3.569
C 0.288 0.149 0.225
N 0.485 0.747 -0.988
H 0.654 0.688 -6.294
C -2.707 0.684 3.761
H 1.983 -1.792 -2.600
H -3.280 0.837 2.847
C 1.065 0.043 -1.906
C 1.136 1.070 -5.402
O 1.318 0.719 -3.092
H -2.756 -0.376 4.010
H 2.217 1.054 -5.521
C -0.564 0.354 2.488
H -0.338 -1.409 3.716
H -3.185 1.243 4.564